## Deprotonation enthalpies of COCC(N)CCC#N, computed (isolated molecules, 298.15 K, from a machine-learned potential, ±0.5 kcal/mol)

ion formed: atom; deprotonation enthalpy (kcal/mol)
COCC(N)C[CH-]C#N: C; 372.7
COCC([NH-])CCC#N: N; 380.2